Geometry of C#CCCOCOCS(C)(=O)=O, C7H12O4S, calculated (gas phase, Å, at the energy minimum):

24
C7H12O4S
O -1.460 -2.254 -2.008
O -0.940 -0.382 -3.558
H 1.374 2.125 1.884
H 1.288 -1.915 -2.673
H -2.382 0.348 -1.262
H 1.052 -1.569 -0.932
H 2.035 -0.018 2.818
C 0.884 1.222 1.509
H -0.114 2.966 -0.097
C -0.757 2.101 0.070
O -0.516 1.253 -1.027
H 1.409 -0.232 -2.081
S -0.796 -1.012 -2.281
H -1.806 2.396 0.105
C -1.343 0.115 -1.009
H 0.436 0.389 3.427
O -0.494 1.485 1.291
C 0.990 0.105 2.532
H -1.288 -0.418 -0.061
C 0.925 -1.194 -1.944
C 0.469 -1.160 2.014
H 1.362 0.922 0.574
H -0.364 -3.085 1.151
C 0.034 -2.187 1.556

Rotational constants (GHz): 1.250, 0.564, 0.448